Electron affinities of radicals (computed, isolated molecules, 298.15 K, ±0.5 kcal/mol)

radical: anion, electron affinity (kcal/mol)
[O]N1CCC(O)CC1: [O-]N1CCC(O)CC1, 17.3
CCC1CC[N]CC1: CCC1CC[N-]CC1, 18.7
[O]C1CCN(O)CC1: [O-]C1CCN(O)CC1, 48.0
CN(C)C=NC[O]: CN(C)C=NC[O-], 48.2
[CH2]C(=O)CC(=O)CC=O: [CH2-]C(=O)CC(=O)CC=O, 59.6
CC(=O)[CH]C(=O)CC=O: CC(=O)[CH-]C(=O)CC=O, 72.2
CC(=O)CC(=O)[CH]C=O: CC(=O)CC(=O)[CH-]C=O, 72.8
N=CC=CB([O])O: N=CC=CB([O-])O, 78.8
[C]#Cc1csc(Cl)n1: [C-]#Cc1csc(Cl)n1, 79.7